# Calculated electron affinities of radicals (gas phase, 298.15 K, ±0.5 kcal/mol)

radical: anion, electron affinity (kcal/mol)
[NH]C(=S)CCF: [NH-]C(=S)CCF, 70.6
O=C([N]C[N+](=O)[O-])OCS: O=C([N-]C[N+](=O)[O-])OCS, 87.6
O=C(NC[N+](=O)[O-])OC[S]: O=C(NC[N+](=O)[O-])OC[S-], 61.1
[CH2]C(=O)Nc1cccc(NC(=O)CN)c1: [CH2-]C(=O)Nc1cccc(NC(=O)CN)c1, 45.9
CC(=O)[N]c1cccc(NC(=O)CN)c1: CC(=O)[N-]c1cccc(NC(=O)CN)c1, 64.7
CC(=O)Nc1cccc([N]C(=O)CN)c1: CC(=O)Nc1cccc([N-]C(=O)CN)c1, 69.6
CC(=O)Nc1cccc(NC(=O)[CH]N)c1: CC(=O)Nc1cccc(NC(=O)[CH-]N)c1, 33.8
C=C[N]C(C=C)c1ccc(OC)cc1: C=C[N-]C(C=C)c1ccc(OC)cc1, 36.3
[O]C(Br)=CC(=O)CC1CC1: O=C(C=C([O-])Br)CC1CC1, 84.5
[CH2]C(=O)c1cncc(CN)c1: [CH2-]C(=O)c1cncc(CN)c1, 54.2
CC(=O)c1cncc(C[NH])c1: CC(=O)c1cncc(C[NH-])c1, 33.7